## Calculated geometry (isolated molecules, Å, at the energy minimum)

### CC(=O)c1nncc2c1[C@@H](S)C[C@H](F)C2, C10H11FN2OS

26
C10H11FN2OS
C -3.418 1.891 -0.357
C -2.097 1.307 -0.766
O -1.759 1.252 -1.933
C -1.193 0.802 0.328
N -1.617 1.154 1.542
N -0.932 0.811 2.626
C 0.157 0.070 2.469
C 0.650 -0.371 1.240
C -0.031 0.031 0.099
C 0.480 -0.354 -1.267
S 1.456 1.020 -1.992
C 1.373 -1.591 -1.198
C 2.458 -1.403 -0.165
F 3.299 -2.509 -0.171
C 1.856 -1.273 1.216
H -3.255 2.783 0.244
H -3.977 2.131 -1.255
H -3.968 1.194 0.271
H 0.668 -0.192 3.388
H -0.347 -0.529 -1.945
H 0.392 1.748 -2.342
H 1.814 -1.781 -2.174
H 0.769 -2.458 -0.919
H 3.075 -0.537 -0.407
H 2.599 -0.923 1.933
H 1.550 -2.273 1.534

Rotational constants (GHz): 0.840, 0.438, 0.318

### CC(=O)c1nncnc1OC(=O)O, C6H5N3O4

18
C6H5N3O4
C 1.511 -1.806 -1.252
C 0.400 -1.264 -0.405
O -0.619 -1.879 -0.182
C 0.609 0.096 0.206
N 1.838 0.586 0.113
N 2.145 1.741 0.699
C 1.186 2.349 1.381
N -0.085 1.946 1.511
C -0.375 0.826 0.905
O -1.657 0.397 1.061
C -2.345 0.142 -0.079
O -2.002 0.462 -1.178
O -3.471 -0.461 0.267
H 2.424 -1.889 -0.666
H 1.727 -1.119 -2.069
H 1.210 -2.776 -1.634
H 1.463 3.269 1.873
H -3.957 -0.619 -0.550

Rotational constants (GHz): 1.210, 0.792, 0.532

### CC(=O)c1nnn(C(F)(F)F)c1[C@@H](O)C1([N+](=O)[O-])CCCCC1, C12H15F3N4O4

38
C12H15F3N4O4
C 2.198 -1.742 -3.399
C 1.880 -0.591 -2.503
O 1.369 0.440 -2.907
C 2.227 -0.734 -1.072
N 3.183 -1.618 -0.660
N 3.380 -1.489 0.604
N 2.517 -0.526 1.039
C 2.646 -0.034 2.383
F 1.478 -0.081 3.013
F 3.517 -0.753 3.043
F 3.042 1.233 2.367
C 1.772 -0.020 0.016
C 0.732 1.067 0.151
O 0.967 2.097 -0.762
C -0.740 0.551 0.123
N -0.987 -0.070 -1.249
O -0.674 -1.248 -1.397
O -1.451 0.633 -2.127
C -0.997 -0.513 1.184
C -2.462 -0.940 1.223
C -3.373 0.261 1.450
C -3.146 1.321 0.379
C -1.680 1.739 0.304
H 2.013 -1.458 -4.430
H 3.229 -2.059 -3.254
H 1.560 -2.581 -3.121
H 0.830 1.511 1.142
H 1.071 1.700 -1.646
H -0.346 -1.371 1.027
H -0.736 -0.065 2.143
H -2.595 -1.678 2.013
H -2.725 -1.434 0.284
H -3.163 0.689 2.435
H -4.417 -0.053 1.456
H -3.753 2.204 0.580
H -3.463 0.937 -0.592
H -1.510 2.463 -0.487
H -1.390 2.211 1.248

Rotational constants (GHz): 0.345, 0.259, 0.183

### CC(=O)c1nnn(C(F)(F)F)n1, C4H3F3N4O

15
C4H3F3N4O
C 0.047 2.466 1.590
C 0.570 1.807 0.349
O 1.294 2.345 -0.453
C 0.140 0.391 0.131
N -0.595 -0.319 1.030
N -0.774 -1.498 0.520
N -0.142 -1.467 -0.655
C -0.169 -2.567 -1.598
F -0.999 -2.291 -2.586
F 1.036 -2.750 -2.089
F -0.573 -3.649 -0.975
N 0.432 -0.316 -0.949
H -1.042 2.480 1.570
H 0.439 3.475 1.646
H 0.337 1.892 2.470

Rotational constants (GHz): 2.422, 0.526, 0.469

### CC(=O)c1nnn[nH]1, C3H4N4O

12
C3H4N4O
C 1.419 -0.963 -0.931
C -0.027 -0.731 -0.633
O -0.944 -1.359 -1.117
C -0.346 0.354 0.327
N 0.483 1.155 0.960
N -0.298 1.966 1.718
N -1.551 1.678 1.562
N -1.597 0.668 0.690
H 1.860 -0.051 -1.330
H 1.949 -1.188 -0.006
H 1.516 -1.779 -1.638
H -2.464 0.250 0.398

Rotational constants (GHz): 5.204, 1.657, 1.266